Computed reaction energies (isolated molecules, 298.15 K, ±3 kJ/mol)

reaction                                                                                          heat of reaction (kJ/mol)
CC(C)(C)c1cccnc1O + O[N+](=O)[O-] (nitric acid) -> CC(C)(C)c1c([N+](=O)[O-])ccnc1O + O (water)    -84
CC(C)(C)c1cccnc1O + O[N+](=O)[O-] (nitric acid) -> CC(C)(C)c1cc([N+](=O)[O-])cnc1O + O (water)    -125
CC(C)(C)c1cccnc1O + ClCl (chlorine) -> CC(C)(C)c1c(Cl)ccnc1O + Cl (hydrogen chloride)             -87
CC(C)(C)c1cccnc1O + ClCl (chlorine) -> CC(C)(CCl)c1cccnc1O + Cl (hydrogen chloride)               -122
CC(C)c1cc(CF)[nH]n1 + O[N+](=O)[O-] (nitric acid) -> CC(C)c1n[nH]c(CF)c1[N+](=O)[O-] + O (water)  -131
CC(C)c1cc(CF)[nH]n1 + ClCl (chlorine) -> CC(CCl)c1cc(CF)[nH]n1 + Cl (hydrogen chloride)           -122
CC(C)c1cc(CF)[nH]n1 + C (methane) -> CC (ethane) + CCc1cc(CF)[nH]n1                               18
CC(C)c1cc(CF)[nH]n1 + ClCl (chlorine) -> CC(C)(Cl)c1cc(CF)[nH]n1 + Cl (hydrogen chloride)         -135
CC(=O)OCSCCN + O (water) -> CC(=O)O (acetic acid) + NCCSCO                                        -3
CC(=O)OCSCCN + C (methane) -> CCSCOC(C)=O + CN (methylamine)                                      28
CC(=O)OCSCCN + ClCl (chlorine) -> CC(=O)OC(Cl)SCCN + Cl (hydrogen chloride)                       -109
CC(=O)OCSCCN + OO (hydrogen peroxide) -> CC(=O)OCS(=O)CCN + O (water)                             -202
COC(C)(OC)C1CO1 + O (water) -> COC(C)(OC)C(O)CO                                                   -96
COC(C)(OC)C1CO1 + ClCl (chlorine) -> COC(C)(OCCl)C1CO1 + Cl (hydrogen chloride)                   -132
COC(C)(OC)C1CO1 + C (methane) -> CC (ethane) + COC(OC)C1CO1                                       31
COC(C)(OC)C1CO1 + ClCl (chlorine) -> COC(C)(OC)C1OC1Cl + Cl (hydrogen chloride)                   -132